Conformers (calculated, isolated molecules, atoms numbered as in the SMILES, hydrogens last, ±0.004 eV)

CC(=O)N[C@H]1C[C@H]1/C=C/[N+](=O)[O-]:

conformer	shape	ΔE (eV)
1	C1-C2-N4-C5 -175°; C2-N4-C5-C6 -150°; C6-C7-C8-C9 -143°; C8-C9-N10-O11 0°	0.000
2	C1-C2-N4-C5 -178°; C2-N4-C5-C6 -141°; C6-C7-C8-C9 5°; C8-C9-N10-O11 -176°	0.037
3	C1-C2-N4-C5 -177°; C2-N4-C5-C6 -141°; C6-C7-C8-C9 6°; C8-C9-N10-O11 -176°	0.040
4	C1-C2-N4-C5 13°; C2-N4-C5-C6 -156°; C6-C7-C8-C9 -141°; C8-C9-N10-O11 0°	0.074
5	C1-C2-N4-C5 177°; C2-N4-C5-C6 58°; C6-C7-C8-C9 15°; C8-C9-N10-O11 -180°	0.087

CC(=O)N[C@H]1C[C@H]1/C=C\[N+](=O)[O-]:

conformer	shape	ΔE (eV)
1	C1-C2-N4-C5 -170°; C2-N4-C5-C6 -150°; C6-C7-C8-C9 -130°; C8-C9-N10-O11 9°	0.000
2	C1-C2-N4-C5 -174°; C2-N4-C5-C6 -147°; C6-C7-C8-C9 -131°; C8-C9-N10-O11 9°	0.001
3	C1-C2-N4-C5 173°; C2-N4-C5-C6 66°; C6-C7-C8-C9 -147°; C8-C9-N10-O11 -180°	0.023
4	C1-C2-N4-C5 171°; C2-N4-C5-C6 69°; C6-C7-C8-C9 -147°; C8-C9-N10-O11 -1°	0.024

CC(=O)N[C@H]1C[C@@H]1/C=C/[N+](=O)[O-]:

conformer	shape	ΔE (eV)
1	C1-C2-N4-C5 -172°; C2-N4-C5-C6 -145°; C6-C7-C8-C9 147°; C8-C9-N10-O11 180°	0.000
2	C1-C2-N4-C5 174°; C2-N4-C5-C6 70°; C6-C7-C8-C9 144°; C8-C9-N10-O11 179°	0.023
3	C1-C2-N4-C5 -173°; C2-N4-C5-C6 -153°; C6-C7-C8-C9 -111°; C8-C9-N10-O11 0°	0.052
4	C1-C2-N4-C5 -176°; C2-N4-C5-C6 -149°; C6-C7-C8-C9 -114°; C8-C9-N10-O11 -1°	0.054
5	C1-C2-N4-C5 173°; C2-N4-C5-C6 70°; C6-C7-C8-C9 5°; C8-C9-N10-O11 1°	0.088

CC(=O)N[C@H]1C[C@@H]1/C=C\[N+](=O)[O-]:

conformer	shape	ΔE (eV)
1	C1-C2-N4-C5 175°; C2-N4-C5-C6 78°; C6-C7-C8-C9 153°; C8-C9-N10-O11 11°	0.000
2	C1-C2-N4-C5 173°; C2-N4-C5-C6 74°; C6-C7-C8-C9 152°; C8-C9-N10-O11 4°	0.001
3	C1-C2-N4-C5 -175°; C2-N4-C5-C6 -155°; C6-C7-C8-C9 140°; C8-C9-N10-O11 -6°	0.002
4	C1-C2-N4-C5 -11°; C2-N4-C5-C6 79°; C6-C7-C8-C9 147°; C8-C9-N10-O11 3°	0.076
5	C1-C2-N4-C5 -174°; C2-N4-C5-C6 -143°; C6-C7-C8-C9 51°; C8-C9-N10-O11 -147°	0.090

CC(=O)N[C@H]1C[C@H]1/C=C/c1ccncc1:

conformer	shape	ΔE (eV)
1	C1-C2-N4-C5 174°; C2-N4-C5-C6 -134°; C6-C7-C8-C9 -6°; C8-C9-C10-C11 -24°	0.000
2	C1-C2-N4-C5 6°; C2-N4-C5-C6 -151°; C6-C7-C8-C9 -143°; C8-C9-C10-C11 15°	0.035
3	C1-C2-N4-C5 179°; C2-N4-C5-C6 -157°; C6-C7-C8-C9 138°; C8-C9-C10-C11 -9°	0.071

CC(=O)N[C@H]1C[C@@H]1/C=C\c1ccncc1:

conformer	shape	ΔE (eV)
1	C1-C2-N4-C5 -173°; C2-N4-C5-C6 -146°; C6-C7-C8-C9 157°; C8-C9-C10-C11 43°	0.000
2	C1-C2-N4-C5 -174°; C2-N4-C5-C6 -142°; C6-C7-C8-C9 44°; C8-C9-C10-C11 -146°	0.106
3	C1-C2-N4-C5 -172°; C2-N4-C5-C6 -144°; C6-C7-C8-C9 45°; C8-C9-C10-C11 -147°	0.108
4	C1-C2-N4-C5 -177°; C2-N4-C5-C6 -118°; C6-C7-C8-C9 -103°; C8-C9-C10-C11 -38°	0.118
5	C1-C2-N4-C5 5°; C2-N4-C5-C6 -157°; C6-C7-C8-C9 146°; C8-C9-C10-C11 42°	0.131